Calculated conformers (isolated molecules, atoms numbered as in the SMILES, hydrogens last, ±0.1 kcal/mol):

OB(O)C1CCSCC1

conformer: shape, ΔE (kcal/mol)
1: H10-O1-B2-O3 0°; O1-B2-O3-H11 179°; O1-B2-C4-C5 -178°; B2 on C4 equatorial, 0.00
2: H10-O1-B2-O3 1°; O1-B2-O3-H11 -1°; O1-B2-C4-C5 -155°; B2 on C4 axial, 2.76
3: H10-O1-B2-O3 0°; O1-B2-O3-H11 0°; O1-B2-C4-C5 4°; B2 on C4 equatorial, 2.77
4: H10-O1-B2-O3 -180°; O1-B2-O3-H11 -180°; O1-B2-C4-C5 -152°; B2 on C4 axial, 3.16

COC(=O)C=C=CCN

1: C1-O2-C3-O4 1°; O2-C3-C5-C6 4°; C6-C7-C8-N9 2°; C7-C8-N9-H17 57°, 0.00
2: C1-O2-C3-O4 0°; O2-C3-C5-C6 0°; C6-C7-C8-N9 124°; C7-C8-N9-H17 175°, 0.73
3: C1-O2-C3-O4 0°; O2-C3-C5-C6 -178°; C6-C7-C8-N9 -124°; C7-C8-N9-H17 68°, 0.87
4: C1-O2-C3-O4 0°; O2-C3-C5-C6 0°; C6-C7-C8-N9 -124°; C7-C8-N9-H17 -65°, 2.31

C1CC[C@H]2C[C@H]3CC[C@H]3CC[C@H]2C1

1: C5 on C4 axial; C11 on C12 equatorial, 0.00
2: C5 on C4 axial; C11 on C12 equatorial, 1.01
3: C5 on C4 equatorial; C11 on C12 axial, 1.11
4: differs in other angles, 4.92
5: differs in other angles, 5.74

C1CC[C@H]2C[C@@H]3CC[C@H]3CC[C@H]2C1

1: C5 on C4 axial; C11 on C12 equatorial, 0.00
2: differs in other angles, 2.40
3: differs in other angles, 3.97
4: differs in other angles, 5.74

CC(=O)N[C@H]1NC[C@H]2C[C@@H](N(C)C)C[C@]23C[C@@H](N(C)C)C[C@H]13

1: C1-C2-N4-C5 177°; C2-N4-C5-N6 64°; C9-C10-N11-C12 176°; C16-C17-N18-C19 -56°; N4 on C5 axial; C9 on C8 equatorial; C14 on C15 axial; C16 on C15 equatorial; C21 on C22 axial, 0.00
2: C1-C2-N4-C5 -173°; C2-N4-C5-N6 136°; C9-C10-N11-C12 -62°; C16-C17-N18-C19 -66°, 2.56
3: C1-C2-N4-C5 -177°; C2-N4-C5-N6 156°; C9-C10-N11-C12 -64°; C16-C17-N18-C19 -178°; N4 on C5 axial; C9 on C8 equatorial; C14 on C15 axial; C16 on C15 equatorial; C21 on C22 axial, 2.56
4: C1-C2-N4-C5 176°; C2-N4-C5-N6 64°; C9-C10-N11-C12 -165°; C16-C17-N18-C19 -65°; N4 on C5 axial; C9 on C8 equatorial; C14 on C15 axial; C16 on C15 equatorial; C21 on C22 axial, 3.85
5: C1-C2-N4-C5 179°; C2-N4-C5-N6 160°; C9-C10-N11-C12 -65°; C16-C17-N18-C19 -65°; N4 on C5 axial; C9 on C8 equatorial; C14 on C15 axial; C16 on C15 equatorial; C21 on C22 axial, 4.10

CN(C)[C@]12NC[C@H]1CN(CN[C@H]1CC[C@H](Cl)C1)CO2

1: C1-N2-C4-N5 -66°; C8-N9-C10-N11 -72°; N9-C10-N11-C12 -178°; C10-N11-C12-C13 172°, 0.00
2: C1-N2-C4-N5 65°; C8-N9-C10-N11 72°; N9-C10-N11-C12 67°; C10-N11-C12-C13 -89°; N2 on C4 axial; N5 on C4 axial; C6 on C7 axial; C10 on N9 equatorial, 0.59
3: C1-N2-C4-N5 -72°; C8-N9-C10-N11 66°; N9-C10-N11-C12 -175°; C10-N11-C12-C13 77°, 1.53
4: C1-N2-C4-N5 -66°; C8-N9-C10-N11 -71°; N9-C10-N11-C12 166°; C10-N11-C12-C13 -75°, 1.87
5: C1-N2-C4-N5 55°; C8-N9-C10-N11 163°; N9-C10-N11-C12 -56°; C10-N11-C12-C13 82°, 2.13